Relaxed molecules: calculated positions (Å); atoms in the order of the SMILES, hydrogens last

C=C[C@@H](OC/C=C\CC#N)c1ccc(N)cc1:

atom,x (Å),y (Å),z (Å)
C1,1.802,-0.848,2.803
C2,1.716,-0.004,1.777
C3,0.487,0.147,0.929
O4,0.013,1.499,0.968
C5,-0.517,1.875,2.221
C6,-1.878,1.327,2.553
C7,-2.804,0.778,1.766
C8,-2.731,0.559,0.276
C9,-2.843,-0.867,-0.045
N10,-2.926,-1.999,-0.269
C11,0.770,-0.183,-0.512
C12,0.470,-1.442,-1.022
C13,0.766,-1.769,-2.338
C14,1.373,-0.836,-3.178
N15,1.724,-1.177,-4.486
C16,1.673,0.430,-2.670
C17,1.376,0.750,-1.353
H18,2.712,-0.954,3.375
H19,0.961,-1.470,3.084
H20,2.561,0.613,1.491
H21,-0.287,-0.530,1.308
H22,0.172,1.592,3.024
H23,-0.565,2.965,2.209
H24,-2.130,1.420,3.604
H25,-3.725,0.446,2.230
H26,-1.806,0.945,-0.144
H27,-3.563,1.072,-0.211
H28,-0.019,-2.175,-0.393
H29,0.519,-2.752,-2.717
H30,1.785,-0.394,-5.115
H31,1.172,-1.920,-4.880
H32,2.143,1.165,-3.311
H33,1.602,1.738,-0.977

COc1ccc(/C=C\C[C@@H]2CO2)cc1:

atom,x (Å),y (Å),z (Å)
C1,-3.453,-0.623,2.783
O2,-3.465,0.480,1.899
C3,-2.321,0.722,1.204
C4,-1.156,-0.028,1.317
C5,-0.038,0.309,0.553
C6,-0.065,1.383,-0.334
C7,1.094,1.770,-1.156
C8,1.908,0.962,-1.848
C9,1.800,-0.527,-1.983
C10,2.932,-1.256,-1.312
C11,2.747,-2.585,-0.736
O12,2.830,-1.428,0.105
C13,-1.242,2.142,-0.410
C14,-2.358,1.816,0.336
H15,-3.265,-1.554,2.248
H16,-2.699,-0.496,3.563
H17,-4.439,-0.655,3.234
H18,-1.092,-0.862,1.999
H19,0.872,-0.263,0.672
H20,1.276,2.836,-1.228
H21,2.717,1.426,-2.400
H22,0.855,-0.888,-1.577
H23,1.826,-0.786,-3.045
H24,3.932,-0.983,-1.637
H25,1.765,-3.040,-0.783
H26,3.584,-3.266,-0.657
H27,-1.280,2.993,-1.077
H28,-3.268,2.394,0.268

CC#CC[C@@H](F)c1ccccc1:

atom,x (Å),y (Å),z (Å)
C1,-1.610,-1.238,-3.191
C2,-1.399,-0.130,-2.264
C3,-1.236,0.781,-1.492
C4,-0.989,1.867,-0.548
C5,0.440,1.829,-0.009
F6,0.604,2.971,0.770
C7,0.727,0.610,0.817
C8,0.328,0.555,2.152
C9,0.551,-0.593,2.900
C10,1.167,-1.697,2.320
C11,1.567,-1.646,0.989
C12,1.351,-0.494,0.242
H13,-0.735,-1.885,-3.221
H14,-1.795,-0.871,-4.199
H15,-2.463,-1.839,-2.885
H16,-1.676,1.802,0.297
H17,-1.143,2.832,-1.031
H18,1.147,1.899,-0.836
H19,-0.142,1.418,2.603
H20,0.247,-0.627,3.936
H21,1.340,-2.590,2.904
H22,2.052,-2.499,0.536
H23,1.663,-0.451,-0.793

F/C=C(/Cc1ccccc1)C1CC1:

atom,x (Å),y (Å),z (Å)
F1,2.464,-1.213,-2.520
C2,1.396,-1.589,-1.795
C3,0.533,-0.722,-1.276
C4,-0.614,-1.246,-0.449
C5,-0.599,-0.678,0.950
C6,-1.446,0.370,1.303
C7,-1.404,0.919,2.581
C8,-0.511,0.423,3.523
C9,0.339,-0.624,3.180
C10,0.297,-1.167,1.902
C11,0.637,0.751,-1.431
C12,0.995,1.381,-2.742
C13,-0.417,1.471,-2.235
H14,1.327,-2.663,-1.695
H15,-0.572,-2.336,-0.408
H16,-1.555,-0.972,-0.930
H17,-2.142,0.757,0.570
H18,-2.067,1.732,2.839
H19,-0.478,0.846,4.516
H20,1.033,-1.018,3.909
H21,0.965,-1.977,1.636
H22,0.968,1.270,-0.540
H23,1.600,2.275,-2.718
H24,1.185,0.725,-3.576
H25,-1.160,0.863,-2.731
H26,-0.774,2.421,-1.864

C[Si](C)(C)Cc1cccc(-c2ccco2)c1:

atom,x (Å),y (Å),z (Å)
C1,0.808,-2.180,-1.215
Si2,1.193,-2.332,0.605
C3,-0.252,-3.108,1.498
C4,2.726,-3.374,0.849
C5,1.513,-0.615,1.323
C6,0.332,0.297,1.174
C7,-0.657,0.360,2.156
C8,-1.775,1.170,1.986
C9,-1.925,1.927,0.834
C10,-0.946,1.880,-0.162
C11,-1.091,2.682,-1.369
C12,-2.013,3.601,-1.774
C13,-1.601,4.049,-3.066
C14,-0.463,3.373,-3.351
O15,-0.136,2.536,-2.333
C16,0.172,1.064,0.019
H17,1.633,-1.715,-1.758
H18,0.632,-3.162,-1.656
H19,-0.083,-1.573,-1.379
H20,-0.056,-3.194,2.568
H21,-1.157,-2.512,1.371
H22,-0.452,-4.110,1.115
H23,3.586,-2.936,0.341
H24,2.975,-3.469,1.907
H25,2.581,-4.379,0.452
H26,2.387,-0.190,0.822
H27,1.774,-0.728,2.379
H28,-0.548,-0.225,3.061
H29,-2.532,1.211,2.756
H30,-2.798,2.552,0.706
H31,-2.875,3.924,-1.218
H32,-2.084,4.776,-3.694
H33,0.203,3.368,-4.194
H34,0.930,1.031,-0.752

O=C(/C=C\C(F)F)OCc1cccs1:

atom,x (Å),y (Å),z (Å)
O1,1.229,0.226,0.969
C2,0.132,-0.175,1.280
C3,-0.180,-1.429,2.004
C4,0.712,-2.357,2.355
C5,2.182,-2.336,2.095
F6,2.830,-2.385,3.291
F7,2.510,-3.477,1.426
O8,-1.003,0.486,1.010
C9,-0.833,1.732,0.295
C10,-0.755,1.535,-1.178
C11,-1.750,1.800,-2.081
C12,-1.372,1.526,-3.421
C13,-0.092,1.054,-3.505
S14,0.655,0.945,-1.971
H15,-1.224,-1.574,2.243
H16,0.378,-3.242,2.882
H17,2.540,-1.482,1.535
H18,-1.726,2.303,0.532
H19,0.046,2.236,0.688
H20,-2.715,2.184,-1.786
H21,-2.014,1.668,-4.275
H22,0.448,0.759,-4.388

CO/C(CSC)=N/O:

atom,x (Å),y (Å),z (Å)
C1,-1.578,1.571,-1.537
O2,-0.278,1.492,-0.958
C3,0.171,0.257,-0.688
C4,1.500,0.249,-0.015
S5,1.375,0.655,1.745
C6,0.475,-0.793,2.325
N7,-0.546,-0.755,-1.003
O8,0.099,-1.963,-0.640
H9,-1.770,2.630,-1.669
H10,-1.603,1.052,-2.494
H11,-2.316,1.125,-0.874
H12,1.985,-0.713,-0.143
H13,2.117,1.033,-0.451
H14,1.044,-1.701,2.149
H15,0.332,-0.654,3.395
H16,-0.495,-0.868,1.840
H17,-0.514,-2.615,-0.981

CS(=O)(=O)/C=C/C=N:

atom,x (Å),y (Å),z (Å)
C1,1.332,-1.635,-1.416
S2,-0.348,-1.328,-0.972
O3,-0.956,-0.575,-2.027
O4,-0.920,-2.565,-0.532
C5,-0.206,-0.291,0.439
C6,-0.592,0.985,0.388
C7,-0.542,1.857,1.560
N8,-0.902,3.077,1.457
H9,1.295,-2.319,-2.261
H10,1.843,-2.102,-0.578
H11,1.802,-0.699,-1.702
H12,0.154,-0.776,1.337
H13,-0.964,1.410,-0.536
H14,-0.187,1.409,2.490
H15,-0.808,3.554,2.350